Geometry and vibrations, calculated (gas phase, Å, at the energy minimum)

**CO[C@@H](Cl)O[C@@]12CCC[C@@H]1N2, C7H12ClNO2**

23
CO[C@@H](Cl)O[C@@]12CCC[C@@H]1N2
H -1.7575 3.2182 0.1123
H -2.1519 0.6651 1.0533
C -1.4851 2.2859 -0.3821
H 0.3361 -4.6986 0.5518
H 1.3531 -3.6301 -0.4446
C 0.8405 -1.5593 1.0997
N -0.0616 1.0939 1.3794
H 0.5341 3.0613 -0.5932
C 0.4408 0.9590 -1.1130
H 0.0724 0.3794 -1.9607
Cl 2.5195 -1.3044 0.3441
C 0.4621 -3.6885 0.1785
C -1.3043 1.1349 0.5767
H -0.4123 -3.3876 -0.3930
O -0.1199 -1.0448 0.2596
H 1.5280 0.9351 -1.1352
H 0.8993 -1.0243 2.0397
C -0.1361 2.3827 -1.1208
H -0.2479 2.7763 -2.1282
O 0.6178 -2.8692 1.3362
C -0.1348 0.3482 0.1428
H -2.2883 2.0331 -1.0768
H 0.4956 1.9339 1.2733

Harmonic vibrations (cm^-1): 33, 88, 92, 125, 181, 208, 236, 276, 327, 358, 396, 463, 469, 561, 644, 665, 702, 780, 813, 887, 891, 941, 944, 963, 983, 1023, 1049, 1074, 1106, 1117, 1171, 1185, 1192, 1207, 1221, 1246, 1262, 1285, 1309, 1326, 1336, 1346, 1367, 1387, 1442, 1481, 1495, 1501, 1503, 1520, 1520, 3048, 3055, 3060, 3061, 3096, 3117, 3126, 3136, 3169, 3171, 3194, 3515
Zero-point energy: 505 kJ/mol
Entropy at 298.15 K (vibrations below 60 cm^-1 counted as 60): 431.4 J/(mol K)
Rotational constants (GHz): 1.928, 0.596, 0.535

**CO[C@@H](Cl)[Si](C)(C)[C@@]1(F)CCCC[C@@H]1C(F)(F)F, C11H19ClF4OSi**

37
CO[C@@H](Cl)[Si](C)(C)[C@@]1(F)CCCC[C@@H]1C(F)(F)F
Cl -3.1181 -2.5690 0.0138
H 1.1316 -2.9916 -1.2027
H 2.5618 1.9357 0.9553
H 0.0877 0.5153 -1.8290
H 1.0938 -2.7727 1.9547
Si -0.2731 -1.6249 0.2929
H 1.3577 3.2136 1.0580
C 1.6225 2.2973 0.5339
F 0.0115 2.3273 2.8017
F 2.1283 -0.5225 0.5530
C 0.0630 -2.7881 -1.1203
H -0.5452 -3.4287 1.9128
C 0.8646 -0.0804 0.0664
C 2.1114 1.2778 -1.6935
C -3.5232 0.3766 -1.0231
H 0.8631 2.9949 -1.3491
F 1.2550 0.5779 2.9457
H -3.7572 0.9119 -0.1003
H 1.3357 -0.7138 -1.9282
H -3.4830 1.0728 -1.8546
H 2.5748 3.3060 -1.1102
H -0.4064 1.5995 0.3410
H 2.1768 1.4541 -2.7677
H -0.4487 -3.7321 -0.9351
C 1.0566 0.2098 -1.4242
C 0.0378 -2.5071 1.8963
C 1.7894 2.5661 -0.9545
H 3.0851 0.9071 -1.3682
C -2.0871 -1.0560 0.1666
C 0.5339 1.2447 0.7748
F -0.8441 0.3842 2.5003
H -2.4815 -0.5897 1.0701
C 0.2546 1.1262 2.2576
H -0.2141 -1.9221 2.7763
H -4.2852 -0.3792 -1.2078
H -0.2915 -2.3949 -2.0721
O -2.2382 -0.2262 -0.9303

Harmonic vibrations (cm^-1): 24, 33, 53, 72, 90, 94, 114, 127, 132, 152, 164, 171, 192, 200, 212, 218, 230, 234, 259, 272, 308, 315, 321, 363, 381, 415, 432, 436, 494, 531, 562, 581, 629, 678, 704, 707, 730, 752, 785, 804, 814, 842, 848, 876, 881, 915, 942, 965, 977, 980, 1040, 1078, 1089, 1102, 1128, 1137, 1172, 1180, 1187, 1194, 1217, 1234, 1248, 1283, 1289, 1298, 1307, 1321, 1341, 1357, 1372, 1381, 1384, 1404, 1414, 1460, 1462, 1467, 1475, 1476, 1488, 1493, 1496, 1499, 1511, 1516, 3019, 3024, 3036, 3041, 3042, 3045, 3046, 3060, 3071, 3084, 3092, 3105, 3111, 3116, 3118, 3121, 3131, 3157, 3158
Zero-point energy: 772 kJ/mol
Entropy at 298.15 K (vibrations below 60 cm^-1 counted as 60): 624.2 J/(mol K)
Rotational constants (GHz): 0.462, 0.268, 0.248

**CO[C@@H](Cl)[Si](C)(C)[C@]1(F)CCCC[C@@H]1C(F)(F)F, C11H19ClF4OSi**

37
CO[C@@H](Cl)[Si](C)(C)[C@]1(F)CCCC[C@@H]1C(F)(F)F
H -0.2323 -1.6554 2.4046
H 3.1331 0.7893 0.2427
F -2.0016 0.3267 -2.4578
C 0.1973 -0.8506 -0.6452
H -1.9616 1.9309 -0.4448
Si -1.2151 -0.2246 0.5280
H -3.5089 -0.9457 0.9539
H 0.0288 1.7212 -1.7273
F -0.8657 -0.2928 -4.1796
C 2.1160 1.2199 -1.6148
C 2.1245 0.7437 -0.1694
C 0.2338 -0.3910 -2.1086
H -2.2700 1.8261 1.2903
C 1.1048 -0.0667 3.8295
H 0.7460 1.3382 -3.2805
C -0.5736 -0.6232 2.2812
H 0.4276 -0.0677 4.6830
C -2.7432 -1.2359 0.2353
C -1.5428 1.6063 0.5064
C -1.0620 -0.5420 -2.8766
H 1.5625 -1.0538 3.7270
H -3.1367 -1.0899 -0.7678
H 2.4233 2.2640 -1.6788
C 0.7327 1.0556 -2.2287
C 1.6100 -0.6872 -0.0857
F -1.5923 -1.7603 -2.7906
H 2.8388 0.6375 -2.1927
H 0.9387 -1.0564 -2.6183
H 2.2572 -1.3407 -0.6801
H 1.6429 -1.0517 0.9389
O 0.4080 0.2807 2.6408
F -0.0246 -2.2567 -0.6501
H -0.6463 2.1869 0.7179
H 1.8765 0.6834 3.9702
H -2.5325 -2.2966 0.3654
H 1.5046 1.3973 0.4469
Cl -1.9977 -0.5187 3.4354

Harmonic vibrations (cm^-1): 40, 45, 68, 74, 91, 108, 120, 136, 145, 154, 165, 175, 183, 195, 209, 214, 229, 245, 265, 282, 297, 318, 344, 384, 399, 430, 439, 466, 481, 515, 551, 574, 612, 643, 684, 708, 711, 757, 786, 808, 817, 848, 849, 872, 882, 909, 940, 976, 980, 985, 1037, 1078, 1092, 1123, 1133, 1138, 1161, 1181, 1192, 1217, 1218, 1222, 1262, 1282, 1290, 1296, 1298, 1308, 1332, 1350, 1366, 1375, 1384, 1393, 1421, 1458, 1463, 1470, 1471, 1475, 1495, 1496, 1500, 1504, 1514, 1516, 3018, 3019, 3028, 3028, 3032, 3039, 3050, 3050, 3062, 3086, 3096, 3099, 3112, 3112, 3120, 3133, 3140, 3152, 3156
Zero-point energy: 772 kJ/mol
Entropy at 298.15 K (vibrations below 60 cm^-1 counted as 60): 619.2 J/(mol K)
Rotational constants (GHz): 0.548, 0.257, 0.212

**CO[C@@H](Cl)[Si](C)(C)[C@]1(F)CCCC[C@H]1C(F)(F)F, C11H19ClF4OSi**

37
CO[C@@H](Cl)[Si](C)(C)[C@]1(F)CCCC[C@H]1C(F)(F)F
H -2.4027 -2.0812 -0.9114
H 0.0305 -0.9579 4.6441
C 2.0907 0.8347 -2.7788
H 0.3376 -0.0238 2.5884
C -0.1331 -1.9222 4.1583
H 0.7773 2.4927 -2.3958
H 1.3644 -0.9569 -3.7487
F -1.1898 1.0206 -1.6120
H 1.1098 -1.3312 -1.3220
C -1.7713 -2.1767 -0.0275
C 0.9841 -0.1472 -3.1250
C -0.0366 -0.8943 2.0503
H -0.8207 -2.5196 4.7474
H -0.4478 -1.4070 -2.1252
F 1.6054 3.2449 0.6127
H 0.2092 0.3653 -3.6978
C 1.5505 1.9290 -1.8715
H 2.9042 0.3076 -2.2713
Si -1.1458 -0.5202 0.5431
F 0.0903 2.0239 1.5168
C 0.9465 1.3359 -0.5921
Cl 1.5219 -1.6985 1.4614
C -0.1709 0.3248 -0.8988
C -2.5814 0.5311 1.0792
H -3.2910 0.6201 0.2564
C 0.3683 -0.7359 -1.8610
F -0.3952 3.2601 -0.1761
H -0.9583 -2.8662 -0.2519
H 0.8178 -2.4440 4.0542
H -2.3693 -2.6128 0.7733
H 1.7222 0.7868 -0.0497
H -2.2908 1.5331 1.3840
O -0.7380 -1.7369 2.8848
H 2.5110 1.2788 -3.6812
H -3.0887 0.0460 1.9143
H 2.3403 2.6282 -1.6014
C 0.5494 2.4684 0.3307

Harmonic vibrations (cm^-1): 28, 36, 58, 82, 93, 102, 108, 131, 138, 148, 167, 173, 191, 197, 209, 221, 228, 232, 254, 269, 308, 318, 322, 350, 382, 409, 437, 440, 495, 529, 560, 582, 609, 675, 704, 707, 730, 759, 786, 804, 814, 839, 848, 874, 877, 914, 941, 963, 978, 985, 1041, 1080, 1088, 1103, 1132, 1140, 1173, 1181, 1186, 1193, 1218, 1228, 1249, 1286, 1289, 1296, 1306, 1321, 1344, 1364, 1373, 1382, 1385, 1404, 1415, 1459, 1461, 1467, 1474, 1476, 1485, 1494, 1497, 1499, 1511, 1515, 3022, 3025, 3035, 3041, 3045, 3046, 3050, 3059, 3083, 3085, 3092, 3102, 3107, 3113, 3118, 3120, 3128, 3152, 3160
Zero-point energy: 772 kJ/mol
Entropy at 298.15 K (vibrations below 60 cm^-1 counted as 60): 622.7 J/(mol K)
Rotational constants (GHz): 0.461, 0.278, 0.251

**CO[C@@](F)(/C=N\O)c1nn[nH]c1N, C5H8FN5O2**

21
CO[C@@](F)(/C=N\O)c1nn[nH]c1N
N -1.2893 0.2496 2.2072
N -1.6146 1.0188 0.2530
H 3.0351 1.6330 0.8746
H -1.5184 0.0850 3.1709
H 1.4454 -1.2361 1.3703
C -0.2679 -0.2558 1.4853
H -0.9499 -2.1214 -1.6319
C 0.3046 0.0742 -1.0305
H -2.2310 -0.9032 -1.3745
N 0.6717 -1.1219 2.0074
C -1.4126 -1.2153 -2.0192
H -1.7813 -1.3955 -3.0228
H 1.0008 -0.8520 2.9211
N 2.0930 1.7941 -0.7105
O 2.3246 1.1145 0.4910
O -0.4476 -0.1708 -2.1478
H 0.9206 1.7678 -2.3232
C -0.4927 0.2438 0.2233
C 1.1481 1.2768 -1.3882
F 1.1645 -1.0130 -0.8058
N -2.1033 1.0277 1.4502

Harmonic vibrations (cm^-1): 50, 81, 91, 123, 162, 167, 202, 231, 241, 259, 310, 364, 381, 386, 412, 508, 522, 534, 573, 655, 683, 719, 731, 784, 820, 858, 923, 996, 1016, 1037, 1046, 1115, 1129, 1186, 1219, 1236, 1266, 1307, 1326, 1351, 1390, 1408, 1479, 1507, 1517, 1552, 1644, 1687, 1716, 3054, 3136, 3168, 3214, 3550, 3646, 3667, 3840
Zero-point energy: 408 kJ/mol
Entropy at 298.15 K (vibrations below 60 cm^-1 counted as 60): 461.9 J/(mol K)
Rotational constants (GHz): 0.995, 0.824, 0.636

**CO[C@@](F)(CO)C(=O)n1ncnn1, C5H7FN4O3**

20
CO[C@@](F)(CO)C(=O)n1ncnn1
O -0.3302 -1.6741 -1.3692
H 0.1677 -0.8207 2.8141
C 0.4930 -0.7743 0.7329
O 1.5092 0.1324 0.8006
N -0.9133 1.5720 -0.1639
O -1.5656 -1.4026 1.8015
N -0.8743 0.4986 -0.9658
N -1.4777 0.6907 -2.1405
H 3.2191 0.7931 -0.0361
H 2.9126 -0.9411 -0.2965
H -0.7556 0.4435 1.9726
C -0.2615 -0.7534 -0.6208
H 2.0015 0.2811 -1.2205
F 0.9905 -2.0625 0.8054
C -0.4242 -0.5870 1.9275
H -2.4283 2.4563 -2.7820
C -1.8871 1.9325 -2.0165
N -1.5539 2.4874 -0.8165
H -1.2857 -2.3207 1.8324
C 2.4636 0.0488 -0.2587

Harmonic vibrations (cm^-1): 39, 57, 86, 93, 141, 161, 169, 187, 234, 289, 340, 353, 400, 418, 441, 540, 596, 652, 681, 714, 767, 895, 908, 957, 1005, 1030, 1035, 1091, 1127, 1135, 1164, 1187, 1197, 1249, 1255, 1267, 1291, 1315, 1370, 1393, 1427, 1487, 1505, 1506, 1509, 1517, 1846, 3033, 3062, 3121, 3176, 3178, 3296, 3829
Zero-point energy: 375 kJ/mol
Entropy at 298.15 K (vibrations below 60 cm^-1 counted as 60): 463.0 J/(mol K)
Rotational constants (GHz): 1.275, 0.648, 0.603